# Enthalpies of isomers (calculated, isolated molecules, 298.15 K, ±0.011 eV)

## C11H8F3N5O3

| isomer | relative enthalpy (eV) |
| --- | --- |
| CC(=O)/C(=N/c1ccc(N)nc1)c1onnc1OC(F)(F)F | 0.000 |
| CC(=O)/C(=N\c1ccc(N)nc1)c1onnc1OC(F)(F)F | 0.126 |

## C14H14

| isomer | relative enthalpy (eV) |
| --- | --- |
| C#C/C=C\[C@H]1C[C@@H]1Cc1ccccc1 | 0.000 |
| C#C/C=C/[C@H]1C[C@@H]1Cc1ccccc1 | 0.047 |
| C#C/C=C\[C@H]1C[C@H]1Cc1ccccc1 | 0.057 |
| C#C/C=C/[C@H]1C[C@H]1Cc1ccccc1 | 0.075 |

## C13H20N2O2

| isomer | relative enthalpy (eV) |
| --- | --- |
| CC[C@H](C)[C@H]1C[C@H](OCO)c2ncnc(C)c21 | 0.000 |
| CC[C@H](C)[C@@H]1C[C@@H](OCO)c2ncnc(C)c21 | 0.005 |
| CC[C@H](C)[C@H]1C[C@@H](OCO)c2ncnc(C)c21 | 0.033 |
| CC[C@H](C)[C@@H]1C[C@H](OCO)c2ncnc(C)c21 | 0.061 |

## C10H8F3NO2

| isomer | relative enthalpy (eV) |
| --- | --- |
| NC(=O)[C@H]1O[C@@H]1c1ccc(C(F)(F)F)cc1 | 0.000 |
| NC(=O)[C@H]1O[C@H]1c1ccc(C(F)(F)F)cc1 | 0.061 |

## C7H11NO2

| isomer | relative enthalpy (eV) |
| --- | --- |
| O=[N+]([O-])[C@H]1CC[C@@H]2CC[C@@H]21 | 0.000 |
| O=[N+]([O-])[C@H]1CC[C@H]2CC[C@H]21 | 0.034 |
| O=[N+]([O-])[C@H]1CC[C@H]2CC[C@@H]21 | 0.884 |
| O=[N+]([O-])[C@H]1CC[C@@H]2CC[C@H]21 | 0.895 |

## C8H15FOSi

| isomer | relative enthalpy (eV) |
| --- | --- |
| C[Si](C)(C)/C=C/[C@H](C=O)CF | 0.000 |
| C[Si](C)(C)/C=C\[C@H](C=O)CF | 0.070 |